Effects of one substituent (calculated, isolated molecules, 298.15 K, ±0.5 kcal/mol)

Addition of methanol to the carbonyl group with CO

substituent: molecule | product | reaction enthalpy (kcal/mol)
nitro: C#CC(=O)C[N+](=O)[O-] | C#CC(O)(C[N+](=O)[O-])OC | -14.1
fluoro: C#CC(=O)CF | C#CC(O)(CF)OC | -11.8
methoxymethyl: C#CC(=O)CCOC | C#CC(O)(CCOC)OC | -11.3
vinyl: C#CC(=O)CC=C | C#CC(O)(CC=C)OC | -10.2
isopropenyl: C#CC(=O)CC(=C)C | C#CC(O)(CC(=C)C)OC | -10.0
cyclopropyl: C#CC(=O)CC1CC1 | C#CC(O)(CC1CC1)OC | -9.4
H: C#CC(C)=O (acetylacetylene) | C#CC(C)(O)OC | -8.0
carboxymethyl: C#CC(=O)CCC(=O)O | C#CC(O)(CCC(=O)O)OC | -7.4

Bond dissociation enthalpy

substituent: molecule | product | bond dissociation enthalpy (kcal/mol)
aminomethyl: CC(C)(C)C(CN)NC(=O)c1ccccc1 | CC(C)(C)C(CN)NC(=O)c1cc[c]cc1 + [H] | 112.7
tert-butyl: CC(C)(C)C(NC(=O)c1ccccc1)C(C)(C)C | CC(C)(C)C(NC(=O)c1cc[c]cc1)C(C)(C)C + [H] | 112.8
cyclopropyl: CC(C)(C)C(NC(=O)c1ccccc1)C1CC1 | CC(C)(C)C(NC(=O)c1cc[c]cc1)C1CC1 + [H] | 112.8
isopropyl: CC(C)C(NC(=O)c1ccccc1)C(C)(C)C | CC(C)C(NC(=O)c1cc[c]cc1)C(C)(C)C + [H] | 112.8
ethyl: CCC(NC(=O)c1ccccc1)C(C)(C)C | CCC(NC(=O)c1cc[c]cc1)C(C)(C)C + [H] | 112.8
acetamido: CC(=O)NC(NC(=O)c1ccccc1)C(C)(C)C | CC(=O)NC(NC(=O)c1cc[c]cc1)C(C)(C)C + [H] | 112.8
methyl: CC(NC(=O)c1ccccc1)C(C)(C)C | CC(NC(=O)c1cc[c]cc1)C(C)(C)C + [H] | 112.8
carboxy: CC(C)(C)C(NC(=O)c1ccccc1)C(=O)O | CC(C)(C)C(NC(=O)c1cc[c]cc1)C(=O)O + [H] | 112.8
dimethylamino: CN(C)C(NC(=O)c1ccccc1)C(C)(C)C | CN(C)C(NC(=O)c1cc[c]cc1)C(C)(C)C + [H] | 112.8
formyl: CC(C)(C)C(C=O)NC(=O)c1ccccc1 | CC(C)(C)C(C=O)NC(=O)c1cc[c]cc1 + [H] | 112.8
vinyl: C=CC(NC(=O)c1ccccc1)C(C)(C)C | C=CC(NC(=O)c1cc[c]cc1)C(C)(C)C + [H] | 112.8
acetyl: CC(=O)C(NC(=O)c1ccccc1)C(C)(C)C | CC(=O)C(NC(=O)c1cc[c]cc1)C(C)(C)C + [H] | 112.8
amino: CC(C)(C)C(N)NC(=O)c1ccccc1 | CC(C)(C)C(N)NC(=O)c1cc[c]cc1 + [H] | 112.9
ethynyl: C#CC(NC(=O)c1ccccc1)C(C)(C)C | C#CC(NC(=O)c1cc[c]cc1)C(C)(C)C + [H] | 112.9
mercapto: CC(C)(C)C(S)NC(=O)c1ccccc1 | CC(C)(C)C(S)NC(=O)c1cc[c]cc1 + [H] | 112.9
hydroxymethyl: CC(C)(C)C(CO)NC(=O)c1ccccc1 | CC(C)(C)C(CO)NC(=O)c1cc[c]cc1 + [H] | 112.9
trifluoromethyl: CC(C)(C)C(NC(=O)c1ccccc1)C(F)(F)F | CC(C)(C)C(NC(=O)c1cc[c]cc1)C(F)(F)F + [H] | 112.9
carbamoyl: CC(C)(C)C(NC(=O)c1ccccc1)C(N)=O | CC(C)(C)C(NC(=O)c1cc[c]cc1)C(N)=O + [H] | 113.0
methylsulfonyl: CC(C)(C)C(NC(=O)c1ccccc1)S(C)(=O)=O | CC(C)(C)C(NC(=O)c1cc[c]cc1)S(C)(=O)=O + [H] | 113.0
nitro: CC(C)(C)C(NC(=O)c1ccccc1)[N+](=O)[O-] | CC(C)(C)C(NC(=O)c1cc[c]cc1)[N+](=O)[O-] + [H] | 113.0

bromo: COC(=O)CC(C)Br | [CH2]C(Br)CC(=O)OC + [H] | 100.4
dimethylphosphoryl: COC(=O)CC(C)P(C)(C)=O | [CH2]C(CC(=O)OC)P(C)(C)=O + [H] | 100.6
tert-butyl: COC(=O)CC(C)C(C)(C)C | [CH2]C(CC(=O)OC)C(C)(C)C + [H] | 101.4
isopropyl: COC(=O)CC(C)C(C)C | [CH2]C(CC(=O)OC)C(C)C + [H] | 101.5
phenyl: COC(=O)CC(C)c1ccccc1 | [CH2]C(CC(=O)OC)c1ccccc1 + [H] | 101.5
ethyl: CCC(C)CC(=O)OC | [CH2]C(CC)CC(=O)OC + [H] | 101.6
cyclopropyl: COC(=O)CC(C)C1CC1 | [CH2]C(CC(=O)OC)C1CC1 + [H] | 101.9
benzyl: COC(=O)CC(C)Cc1ccccc1 | [CH2]C(CC(=O)OC)Cc1ccccc1 + [H] | 101.9
vinyl: C=CC(C)CC(=O)OC | [CH2]C(C=C)CC(=O)OC + [H] | 102.1
methoxycarbonyl: COC(=O)CC(C)C(=O)OC | [CH2]C(CC(=O)OC)C(=O)OC + [H] | 102.1
carboxy: COC(=O)CC(C)C(=O)O | [CH2]C(CC(=O)OC)C(=O)O + [H] | 102.2
methoxy: COC(=O)CC(C)OC | [CH2]C(CC(=O)OC)OC + [H] | 102.2
carbamoyl: COC(=O)CC(C)C(N)=O | [CH2]C(CC(=O)OC)C(N)=O + [H] | 102.4
aminomethyl: COC(=O)CC(C)CN | [CH2]C(CN)CC(=O)OC + [H] | 102.6
ethynyl: C#CC(C)CC(=O)OC | C#CC([CH2])CC(=O)OC + [H] | 102.8
hydroxy: COC(=O)CC(C)O | [CH2]C(O)CC(=O)OC + [H] | 102.9
acetoxy: COC(=O)CC(C)OC(C)=O | [CH2]C(CC(=O)OC)OC(C)=O + [H] | 103.1
trifluoromethyl: COC(=O)CC(C)C(F)(F)F | [CH2]C(CC(=O)OC)C(F)(F)F + [H] | 103.2
cyano: COC(=O)CC(C)C#N | [CH2]C(C#N)CC(=O)OC + [H] | 103.2
methylperoxy: COOC(C)CC(=O)OC | [CH2]C(CC(=O)OC)OOC + [H] | 103.6